## Calculated tautomeric equilibria (gas phase, 298.15 K, machine-learned potential, ±1.7 kJ/mol)

tautomer A	tautomer B	ΔH (A to B) (kJ/mol)	ΔG (A to B) (kJ/mol)
CC(=O)c1nsc(S)n1	CC(=O)c1nsc(=S)[nH]1	-24.8	-23.4
CC(=O)c1nsc(S)n1	C=C(O)c1nsc(=S)[nH]1	18.6	23.4
CC(=O)c1nsc(S)n1	C=C(O)c1nc(=S)s[nH]1	69.5	72.6
CC(=O)c1nsc(S)n1	C=C(O)c1nsc(S)n1	24.1	27.8